**Calculated bond lengths and angles (gas phase, atoms numbered as in the SMILES, hydrogens last)**

Cl[C@H]1CCCCC[C@@H]2CCOC[C@H]21

bond: length (Å)
Cl1-C2: 1.810
C2-C3: 1.522
C3-C4: 1.535
C4-C5: 1.538
C5-C6: 1.531
C6-C7: 1.530
C7-C8: 1.536
C8-C9: 1.528
C9-C10: 1.519
C10-O11: 1.415
O11-C12: 1.415
C12-C13: 1.525
C13-C2: 1.524
C13-C8: 1.536

angle: value (degrees)
Cl1-C2-C3: 107.8
Cl1-C2-C13: 108.6
C3-C2-C13: 118.8
C2-C3-C4: 115.9
C3-C4-C5: 115.6
C4-C5-C6: 115.8
C5-C6-C7: 118.4
C6-C7-C8: 114.8
C7-C8-C9: 112.5
C7-C8-C13: 114.3
C9-C8-C13: 107.2
C8-C9-C10: 110.4
C9-C10-O11: 111.8
C10-O11-C12: 111.6

COCN(C)/C=C\CO

bond: length (Å)
C1-O2: 1.414
O2-C3: 1.410
C3-N4: 1.433
N4-C5: 1.450
N4-C6: 1.374
C6=C7: 1.350
C7-C8: 1.497
C8-O9: 1.434

angle: value (degrees)
C1-O2-C3: 112.6
O2-C3-N4: 114.5
C3-N4-C5: 115.4
C3-N4-C6: 118.7
C5-N4-C6: 122.1
N4-C6-C7: 131.4
C6-C7-C8: 129.3
C7-C8-O9: 113.5